# Calculated enthalpies of isomers (isolated molecules, 298.15 K)

## C13H19NO4S (±1.2 kJ/mol)

{"isomer": "CC(C)(C)[C@@H]1[C@H](OC(=O)c2ccc[nH]2)[C@H]1S(C)(=O)=O", "relative_enthalpy_kj_per_mol": 0.0}
{"isomer": "CC(C)(C)[C@@H]1[C@@H](OC(=O)c2ccc[nH]2)[C@H]1S(C)(=O)=O", "relative_enthalpy_kj_per_mol": 0.0}
{"isomer": "CC(C)(C)[C@@H]1[C@@H](OC(=O)c2ccc[nH]2)[C@@H]1S(C)(=O)=O", "relative_enthalpy_kj_per_mol": 17.1}
{"isomer": "CC(C)(C)[C@@H]1[C@H](OC(=O)c2ccc[nH]2)[C@@H]1S(C)(=O)=O", "relative_enthalpy_kj_per_mol": 34.3}

## C13H14S (±3 kJ/mol)

{"isomer": "CC(C)c1ccc(-c2ccccc2)s1", "relative_enthalpy_kj_per_mol": 0.0}
{"isomer": "C=CC[C@H]1C=C[C@@H](c2cccs2)C=C1", "relative_enthalpy_kj_per_mol": 174.6}
{"isomer": "C=CC(C=C)S/C=C/c1ccccc1", "relative_enthalpy_kj_per_mol": 188.4}

## C8H13NO3 (±0.9 kJ/mol)

{"isomer": "COC(=O)[C@@H]1CCC[C@H]1C(N)=O", "relative_enthalpy_kj_per_mol": 0.0}
{"isomer": "COC(=O)[C@@H]1CCC[C@@H]1C(N)=O", "relative_enthalpy_kj_per_mol": 11.3}

## C8H8N2O (±2 kJ/mol)

{"isomer": "Nc1cc2cccc(O)c2[nH]1", "relative_enthalpy_kj_per_mol": 0.0}
{"isomer": "N#CC[C@@H](O)c1ccncc1", "relative_enthalpy_kj_per_mol": 69.0}
{"isomer": "CC#C[C@@H]1NC(=O)[C@@H]1CC#N", "relative_enthalpy_kj_per_mol": 226.7}